Electron affinities of radicals (calculated, isolated molecules, 298.15 K, ±2 kJ/mol)

| radical | anion | electron affinity (kJ/mol) |
| --- | --- | --- |
| [O]C(=O)c1nccs1 | O=C([O-])c1nccs1 | 380 |
| CN(C)[CH]C(=O)N=Cc1ccc(Cl)cc1 | CN(C)[CH-]C(=O)N=Cc1ccc(Cl)cc1 | 158 |